## Reaction enthalpies from bond strengths (calculated, isolated molecules, 298.15 K, bond dissociation enthalpies in kcal/mol, machine-learned potential, ±0.5 kcal/mol)

CSCN=CCC(C)=O + OO -> CO + CSCN=CCC(=O)O; broken C-C in CSCN=CCC(C)=O 85.1, O-O in OO 50.1; formed C-O in CO 91.8, C-O in CSCN=CCC(=O)O 110.2; ΔH 135.2 - 202.0 = -66.8 kcal/mol

C=C(C)C=C(C)O + BrBr -> C=C(C)Br + CC(O)=CBr; broken C-C in C=C(C)C=C(C)O 114.4, Br-Br in BrBr 46.0; formed C-Br in C=C(C)Br 79.0, C-Br in CC(O)=CBr 84.5; ΔH 160.4 - 163.5 = -3.1 kcal/mol